Conformers of CC(C)(C)c1ccsc1N, computed (gas phase, atoms numbered as in the SMILES, hydrogens last, machine-learned potential, ±0.004 eV):

conformer,shape,energy above the lowest (eV)
1,C1-C2-C5-C6 115°; S8-C9-N10-H22 -12°,0.000
2,C1-C2-C5-C6 174°; S8-C9-N10-H22 -20°,0.038